**Proton affinities (calculated, gas phase, 298.15 K, ±1.8 kJ/mol)**

**NC(=O)C(Br)CBr**

ion formed: atom; proton affinity (kJ/mol)
NC(=[OH+])C(Br)CBr: O; 850.8

**C=NN**

C=[NH+]N: N; 860.5
C=N[NH3+]: N; 841.4

**OCCCC=S**

[OH2+]CCCC=S: O; 855.5
OCCCC=[SH+]: S; 847.6

**CC(=O)C#N**

CC(=O)C#[NH+]: N; 738.5
CC(=[OH+])C#N: O; 707.7

**Cc1nnn(CN)n1**

Cc1nn(CN)n[nH+]1: N; 894.2
Cc1n[nH+]n(CN)n1: N; 854.4
Cc1nnn(CN)[nH+]1: N; 851.9
Cc1nnn(C[NH3+])n1: N; 845.3

**O=C(O)c1ccnnc1**

O=C(O)c1ccn[nH+]c1: N; 899.6
O=C(O)c1cc[nH+]nc1: N; 896.4
OC(=[OH+])c1ccnnc1: O; 756.9